Calculated positions (pm), displacements from the relaxed shape (pm), forces (nN, ±0.014) and work on the way back, half of force times distance (zJ), distorted molecules. Atoms in the order of the SMILES, hydrogens last

CC(=O)C/C=C\C(=O)C[C@@H]1CO1:

atom x y z dx dy dz Fx Fy Fz work
C1 -175.2 -250.4 103.8 1.1 7.9 4.8 -6.492 -6.440 -12.881 60
C2 -95.4 -228.7 -27.7 -9.3 2.6 -9.5 11.939 -3.461 28.412 195
O3 -118.2 -217.6 -130.2 10.1 -16.1 -2.8 -9.922 3.665 -28.015 40
C4 70.3 -249.2 -4.7 7.1 -2.0 -13.7 -6.028 -1.945 15.327 124
C5 158.9 -189.3 -81.4 9.7 -18.1 5.6 3.664 7.193 -9.919 75
C6 153.1 -51.8 -94.3 -2.0 -14.2 2.1 4.649 0.953 -1.299 13
C7 94.6 47.3 -6.4 18.1 -7.8 5.9 -4.678 0.571 -1.314 48
O8 10.4 5.5 72.9 9.3 -11.6 -2.7 0.694 2.010 1.057 10
C9 102.3 213.3 -51.9 7.8 11.2 -9.8 -1.012 -7.613 15.396 122
C10 28.0 291.3 48.9 14.6 1.2 1.0 -6.279 2.198 -17.006 53
C11 -125.7 336.7 16.4 -7.7 -1.9 8.6 9.927 -4.258 -2.523 45
O12 -14.1 415.8 7.7 -10.6 -8.8 5.1 1.633 4.195 -1.623 31
H13 -169.5 -173.7 159.6 -5.3 2.8 -10.4 0.932 8.504 6.738 26
H14 -288.3 -262.5 57.4 -8.8 1.4 -8.5 3.997 0.563 2.508 28
H15 -148.8 -342.6 143.0 -1.2 8.0 -6.4 1.043 -2.326 1.640 15
H16 77.0 -351.8 1.5 -8.2 2.2 -1.3 0.457 -3.988 -0.040 6
H17 98.0 -212.9 124.7 15.7 3.0 13.1 -1.662 -1.556 -5.689 53
H18 198.3 -241.1 -174.6 -11.5 -12.4 -18.9 0.062 0.859 2.390 28
H19 215.2 -2.0 -168.3 -4.6 -9.3 2.3 0.182 -0.731 -0.494 -2
H20 63.9 217.5 -135.5 -3.0 -2.6 10.9 -5.650 0.813 -13.554 66
H21 199.8 222.3 -47.1 -1.0 -4.4 -12.8 7.867 2.204 -0.282 7
H22 32.4 278.8 136.9 -1.2 -2.3 -17.1 2.549 -2.417 18.755 159
H23 -154.0 280.4 -63.1 3.5 -29.1 25.6 -1.483 -1.427 -4.570 40
H24 -194.9 365.9 76.1 -4.1 1.7 -7.5 -6.389 2.431 6.990 11

Sum of the work: 1254 zJ. Energy above the relaxed shape: 1288 zJ

Br[C@@H](Oc1ccccc1)c1ccccc1:

atom x y z dx dy dz Fx Fy Fz work
Br1 -74.2 -243.0 78.6 0.0 0.0 0.0 0.027 0.029 0.042 0
C2 9.3 -62.3 58.2 0.0 0.0 0.0 -0.242 0.044 -0.291 0
O3 -42.2 2.6 -51.7 0.0 0.0 0.0 0.052 -0.050 -0.047 0
C4 0.6 -34.2 -177.3 0.0 0.0 0.0 -0.020 0.031 0.024 0
C5 87.2 -139.6 -203.2 0.0 0.0 0.0 -0.005 -0.028 -0.004 0
C6 124.4 -165.1 -335.1 0.0 0.0 0.0 0.054 -0.035 0.014 0
C7 76.0 -87.5 -439.3 0.0 0.0 0.0 -0.035 0.017 -0.049 0
C8 -11.5 17.4 -411.5 0.0 0.0 0.0 0.014 0.032 -0.014 0
C9 -49.3 44.3 -280.9 0.0 0.0 0.0 -0.015 -0.018 -0.034 0
C10 -17.7 16.6 181.8 0.0 0.0 0.0 -0.176 -1.207 -2.355 0
C11 -136.4 87.9 196.8 0.0 0.0 0.0 -0.163 0.009 -0.166 0
C12 -159.0 160.3 313.1 0.0 0.0 0.0 -2.352 1.152 -0.286 0
C13 -63.7 161.7 414.6 0.0 0.0 0.0 -10.810 5.430 -0.726 0
C14 32.2 89.9 376.1 -22.3 -0.3 -23.5 17.082 0.051 17.777 399
C15 77.4 17.7 283.2 0.0 0.0 0.0 -0.054 -5.421 -10.476 0
H16 115.1 -85.0 46.9 0.0 0.0 0.0 -0.008 0.005 -0.001 0
H17 123.6 -203.6 -124.3 0.0 0.0 0.0 0.001 0.005 -0.006 0
H18 191.5 -247.4 -355.4 0.0 0.0 0.0 -0.018 0.012 -0.002 0
H19 105.4 -108.5 -541.1 0.0 0.0 0.0 -0.005 0.011 0.030 0
H20 -50.1 78.7 -491.7 0.0 0.0 0.0 0.004 -0.027 0.027 0
H21 -116.8 125.1 -257.0 0.0 0.0 0.0 0.006 0.008 -0.001 0
H22 -210.0 86.4 117.7 0.0 0.0 0.0 0.037 -0.001 0.027 0
H23 -251.0 215.9 324.6 0.0 0.0 0.0 -0.245 0.003 -0.242 0
H24 -81.5 218.6 504.7 0.0 0.0 0.0 0.801 -0.440 0.021 0
H25 129.0 91.2 477.9 0.0 0.0 0.0 -3.874 -0.058 -4.080 0
H26 169.4 -38.0 271.2 0.0 0.0 0.0 -0.057 0.447 0.823 0

Sum of the work: 399 zJ. Energy above the relaxed shape: 466 zJ